Conformers of CC(=O)CCC(=O)/N=C\c1cccs1 (computed, isolated molecules, atoms numbered as in the SMILES, hydrogens last, ±0.4 kJ/mol)

conformer: shape, ΔE (kJ/mol)
1: C1-C2-C4-C5 -148°; C2-C4-C5-C6 65°; C4-C5-C6-O7 -5°; C5-C6-N8-C9 96°; N8-C9-C10-C11 4°, 0.0
2: C1-C2-C4-C5 149°; C2-C4-C5-C6 -68°; C4-C5-C6-O7 1°; C5-C6-N8-C9 91°; N8-C9-C10-C11 19°, 9.6
3: C1-C2-C4-C5 179°; C2-C4-C5-C6 -179°; C4-C5-C6-O7 3°; C5-C6-N8-C9 91°; N8-C9-C10-C11 19°, 12.3
4: C1-C2-C4-C5 173°; C2-C4-C5-C6 175°; C4-C5-C6-O7 -3°; C5-C6-N8-C9 93°; N8-C9-C10-C11 16°, 12.3